**Calculated reaction enthalpies from bond strengths (gas phase, 298.15 K, bond dissociation enthalpies in kJ/mol, machine-learned potential, ±2 kJ/mol)**

CC(C)(C)CC(O)Br + CCl → C + CC(C)(CCl)CC(O)Br; broken H-C in CC(C)(C)CC(O)Br 429.8, C-Cl in CCl 349.7; formed H-C in C 438.0, C-Cl in CC(C)(CCl)CC(O)Br 363.1; ΔH 779.5 - 801.1 = -21.6 kJ/mol

CC(C)(C)CC(O)O + F → CC(C)(F)CC(O)O + C; broken C-C in CC(C)(C)CC(O)O 358.8, F-H in F 570.3; formed C-F in CC(C)(F)CC(O)O 483.9, C-H in C 438.0; ΔH 929.1 - 921.9 = 7.2 kJ/mol

CC(C)CC(O)CO + OO → O + CC(C)C(O)C(O)CO; broken H-C in CC(C)CC(O)CO 418.7, O-O in OO 209.5; formed H-O in O 496.4, C-O in CC(C)C(O)C(O)CO 408.9; ΔH 628.2 - 905.3 = -277.1 kJ/mol